Isomers (computed, gas phase, 298.15 K):

C9H10O (±0.8 kJ/mol)

isomer: relative enthalpy (kJ/mol)
- C#CC/C=C\C=C/[C@@H]1CO1: 15
- C#CC/C=C\C=C\[C@@H]1CO1: 8
- C#CC/C=C/C=C\[C@@H]1CO1: 6
- C#CC/C=C/C=C/[C@@H]1CO1: 0

C9H8N2O4 (±3 kJ/mol)

- CC(=O)c1c(/C=N/O)cccc1[N+](=O)[O-]: 307
- CC(=O)O/N=C/c1ccc([N+](=O)[O-])cc1: 262
- O=C(/C=C/c1ccncc1)OC[N+](=O)[O-]: 185
- O=C(O)N1C[C@@H]1c1ccc([N+](=O)[O-])cc1: 176
- O=Cc1cccc(NC(=O)C[N+](=O)[O-])c1: 121
- O=C(O)/C=N/OC(=O)Cc1ccncc1: 10
- COc1ncoc1C(=O)Oc1ccc[nH]1: 0

C13H10N2OS2 (±1.2 kJ/mol)

- CSc1coc2c(/C=C\c3csnn3)cccc12: 15
- CSc1coc2c(/C=C/c3csnn3)cccc12: 0

C2HFN2O (±1.2 kJ/mol)

- Fc1conn1: 80
- Fc1ncon1: 0